Electron affinities of radicals (calculated, gas phase, 298.15 K, ±0.5 kcal/mol)

radical: anion; electron affinity (kcal/mol)
- C=CCCC([NH])C=C: C=CCCC([NH-])C=C; 27.3